Vibrations (calculated, gas phase, harmonic)

O=C1[C@@H](c2ccccc2)CC[C@@H]1C(F)F, C12H12F2O

Vibrational wavenumbers, cm⁻¹: 23, 24, 72, 77, 114, 151, 198, 245, 266, 298, 339, 408, 411, 498, 528, 552, 569, 624, 628, 690, 708, 737, 767, 782, 854, 869, 898, 904, 928, 967, 984, 999, 1005, 1018, 1025, 1051, 1087, 1099, 1130, 1156, 1170, 1174, 1186, 1191, 1202, 1223, 1274, 1302, 1304, 1321, 1334, 1353, 1369, 1384, 1402, 1418, 1488, 1501, 1512, 1536, 1634, 1656, 1802, 3009, 3045, 3056, 3072, 3119, 3120, 3134, 3171, 3172, 3188, 3198, 3209
Zero-point energy: 5.884 eV
Entropy at 298.15 K (vibrations below 60 cm^-1 counted as 60): 475.1 J/(mol K)
Rotational constants (GHz): 1.700, 0.288, 0.283

O=C1[C@H](C2CCC2)CC[C@@H]1c1ccccc1, C15H18O

Vibrational wavenumbers, cm⁻¹: 19, 47, 64, 104, 115, 123, 177, 226, 264, 286, 310, 370, 412, 454, 462, 519, 534, 568, 612, 625, 670, 689, 712, 750, 759, 785, 803, 860, 865, 883, 907, 925, 937, 941, 954, 961, 990, 994, 1006, 1018, 1026, 1040, 1055, 1063, 1107, 1119, 1156, 1173, 1175, 1184, 1187, 1206, 1208, 1218, 1241, 1253, 1259, 1264, 1277, 1282, 1300, 1307, 1325, 1338, 1350, 1360, 1368, 1386, 1482, 1482, 1491, 1501, 1514, 1518, 1533, 1630, 1650, 1790, 3018, 3049, 3055, 3058, 3064, 3069, 3070, 3080, 3107, 3112, 3114, 3120, 3134, 3179, 3185, 3194, 3200, 3208
Zero-point energy: 8.030 eV
Entropy at 298.15 K (vibrations below 60 cm^-1 counted as 60): 488.2 J/(mol K)
Rotational constants (GHz): 0.781, 0.421, 0.367

O=C1[C@@H](c2ccco2)CC[C@@H]1C1CC1, C12H14O2

Vibrational wavenumbers, cm⁻¹: 23, 43, 61, 80, 125, 149, 198, 271, 298, 302, 363, 408, 463, 545, 565, 609, 655, 698, 741, 753, 779, 813, 819, 835, 875, 878, 890, 901, 928, 940, 956, 981, 995, 1018, 1032, 1053, 1073, 1098, 1107, 1130, 1133, 1163, 1174, 1183, 1200, 1227, 1230, 1233, 1274, 1278, 1282, 1306, 1307, 1347, 1361, 1422, 1439, 1476, 1499, 1509, 1520, 1553, 1649, 1804, 2995, 3036, 3046, 3061, 3112, 3121, 3142, 3151, 3155, 3230, 3245, 3258, 3269, 3292
Zero-point energy: 6.393 eV
Entropy at 298.15 K (vibrations below 60 cm^-1 counted as 60): 465.9 J/(mol K)
Rotational constants (GHz): 1.746, 0.374, 0.349

O=C1[C@H](C2CC2)CC[C@@H]1c1ccco1, C12H14O2

Vibrational wavenumbers, cm⁻¹: 26, 49, 75, 100, 128, 165, 214, 254, 295, 343, 382, 452, 522, 561, 601, 610, 626, 660, 730, 749, 787, 810, 830, 841, 862, 882, 888, 900, 926, 928, 967, 974, 1019, 1031, 1043, 1052, 1063, 1077, 1104, 1126, 1145, 1166, 1177, 1185, 1202, 1204, 1226, 1245, 1256, 1276, 1300, 1309, 1334, 1350, 1372, 1412, 1419, 1474, 1498, 1509, 1523, 1545, 1630, 1798, 3004, 3052, 3058, 3074, 3117, 3130, 3146, 3150, 3175, 3230, 3242, 3259, 3270, 3291
Zero-point energy: 6.410 eV
Entropy at 298.15 K (vibrations below 60 cm^-1 counted as 60): 457.8 J/(mol K)
Rotational constants (GHz): 1.117, 0.532, 0.486